**Enthalpies of isomers of C10H14N2S, computed (gas phase, 298.15 K, ±0.2 kcal/mol)**

isomer	relative enthalpy (kcal/mol)
CS/C=C/N(C)Cc1ccncc1	0.0
CS/C=C\N(C)Cc1ccncc1	2.7